Enthalpies of homolysis (computed, gas phase, 298.15 K, some bonds left out, machine-learned potential, ±2 kJ/mol):

C#Cc1ncccc1C(C)(C)C

bond,radicals formed,enthalpy of homolysis (kJ/mol)
C-H,[C]#Cc1ncccc1C(C)(C)C + hydrogen atom ([H]),551
C-C,[C]#C + CC(C)(C)c1[c]nccc1,540
C-H,C#Cc1nc[c]cc1C(C)(C)C + hydrogen atom ([H]),473
C-H,C#Cc1ncc[c]c1C(C)(C)C + hydrogen atom ([H]),462
C-H,C#Cc1n[c]ccc1C(C)(C)C + hydrogen atom ([H]),449
C-H,C#Cc1ncccc1C([CH2])(C)C + hydrogen atom ([H]),424
C-C,C#Cc1[c]cccn1 + tert-butyl radical (C[C](C)C),409
C-C,C#Cc1ncccc1[C](C)C + methyl radical ([CH3]),320

COCCN=C(C)OC

bond,radicals formed,enthalpy of homolysis (kJ/mol)
C-H,[CH2]OC(C)=NCCOC + hydrogen atom ([H]),414
C-O,C[C]=NCCOC + methoxy radical (C[O]),406
C-H,CO[CH]CN=C(C)OC + hydrogen atom ([H]),404
C-H,[CH2]OCCN=C(C)OC + hydrogen atom ([H]),403
C-H,[CH2]C(=NCCOC)OC + hydrogen atom ([H]),402
C-C,CO[C]=NCCOC + methyl radical ([CH3]),401
C-H,COC[CH]N=C(C)OC + hydrogen atom ([H]),375
C-O,methoxy radical (C[O]) + [CH2]CN=C(C)OC,365
C-O,methyl radical ([CH3]) + COC(C)=NCC[O],350
C-N,[CH2]COC + COC(C)=[N],341
C-C,[CH2]OC + [CH2]N=C(C)OC,320
C-O,COCCN=C(C)[O] + methyl radical ([CH3]),303

O=C(CCO)Cc1ccc(F)cc1

bond,radicals formed,enthalpy of homolysis (kJ/mol)
C-F,O=C(CCO)Cc1cc[c]cc1 + fluorine atom ([F]),529
C-H,O=C(CCO)Cc1c[c]c(F)cc1 + hydrogen atom ([H]),482
C-H,O=C(CCO)Cc1[c]cc(F)cc1 + hydrogen atom ([H]),473
O-H,[O]CCC(=O)Cc1ccc(F)cc1 + hydrogen atom ([H]),450
C-C,[CH2]C(=O)CCO + Fc1cc[c]cc1,408
C-O,[CH2]CC(=O)Cc1ccc(F)cc1 + hydroxyl radical ([OH]),403
C-H,O=C(C[CH]O)Cc1ccc(F)cc1 + hydrogen atom ([H]),397
C-H,O=C([CH]CO)Cc1ccc(F)cc1 + hydrogen atom ([H]),393
C-C,O=[C]Cc1ccc(F)cc1 + [CH2]CO,364
C-C,[CH2]C(=O)Cc1ccc(F)cc1 + [CH2]O,349
C-H,O=C([CH]c1ccc(F)cc1)CCO + hydrogen atom ([H]),348
C-C,O=[C]CCO + [CH2]c1ccc(F)cc1,304

C=CC=C(S)C(=O)C(=O)O

bond,radicals formed,enthalpy of homolysis (kJ/mol)
C-C,vinyl radical ([CH]=C) + [CH]=C(S)C(=O)C(=O)O,490
C-H,[CH]=CC=C(S)C(=O)C(=O)O + hydrogen atom ([H]),463
C-O,C=CC=C(S)C(=O)[C]=O + hydroxyl radical ([OH]),434
C-H,C=C[C]=C(S)C(=O)C(=O)O + hydrogen atom ([H]),428
C-C,C=CC=[C]S + O=[C]C(=O)O,391
C-H,C=[C]C=C(S)C(=O)C(=O)O + hydrogen atom ([H]),374
C-S,C=CC=[C]C(=O)C(=O)O + sulfanyl radical ([SH]),360
S-H,C=CC=C([S])C(=O)C(=O)O + hydrogen atom ([H]),341
C-C,C=CC=C(S)[C]=O + O=[C]O,323

NCc1nc2ccc(C=O)cc2[nH]1

bond,radicals formed,enthalpy of homolysis (kJ/mol)
C-H,NCc1nc2[c]cc(C=O)cc2[nH]1 + hydrogen atom ([H]),480
C-H,NCc1nc2ccc(C=O)[c]c2[nH]1 + hydrogen atom ([H]),479
C-H,NCc1nc2c[c]c(C=O)cc2[nH]1 + hydrogen atom ([H]),475
C-C,[CH2]N + O=Cc1ccc2n[c][nH]c2c1,436
N-H,NCC1=Nc2ccc(C=O)cc2[N]1 + hydrogen atom ([H]),426
C-C,NCc1nc2cc[c]cc2[nH]1 + formyl radical ([CH]=O),423
N-H,[NH]Cc1nc2ccc(C=O)cc2[nH]1 + hydrogen atom ([H]),419
C-H,NCc1nc2ccc([C]=O)cc2[nH]1 + hydrogen atom ([H]),380
C-H,N[CH]c1nc2ccc(C=O)cc2[nH]1 + hydrogen atom ([H]),348
C-N,amino radical ([NH2]) + [CH2]c1nc2ccc(C=O)cc2[nH]1,318

C#CCNC(=O)OCN

bond,radicals formed,enthalpy of homolysis (kJ/mol)
C-H,[C]#CCNC(=O)OCN + hydrogen atom ([H]),557
C-C,[C]#C + [CH2]NC(=O)OCN,478
N-H,C#CC[N]C(=O)OCN + hydrogen atom ([H]),453
N-H,C#CCNC(=O)OC[NH] + hydrogen atom ([H]),434
C-N,C#CC[NH] + NCO[C]=O,418
C-O,C#CCN[C]=O + NC[O],412
C-H,C#CCNC(=O)O[CH]N + hydrogen atom ([H]),407
C-N,C#CCNC(=O)O[CH2] + amino radical ([NH2]),379
C-O,C#CCNC([O])=O + [CH2]N,367
C-H,C#C[CH]NC(=O)OCN + hydrogen atom ([H]),343
C-N,C#C[CH2] + [NH]C(=O)OCN,339

C=CC=COC(C=C)C1CCC1

bond,radicals formed,enthalpy of homolysis (kJ/mol)
C-C,vinyl radical ([CH]=C) + [CH]=COC(C=C)C1CCC1,488
C-H,[CH]=CC=COC(C=C)C1CCC1 + hydrogen atom ([H]),467
C-H,[CH]=CC(OC=CC=C)C1CCC1 + hydrogen atom ([H]),466
C-H,C=CC=[C]OC(C=C)C1CCC1 + hydrogen atom ([H]),456
C-H,C=[C]C(OC=CC=C)C1CCC1 + hydrogen atom ([H]),455
C-H,C=C[C]=COC(C=C)C1CCC1 + hydrogen atom ([H]),436
C-H,C=[C]C=COC(C=C)C1CCC1 + hydrogen atom ([H]),425
C-O,[CH]=CC=C + C=CC([O])C1CCC1,424
C-H,C=CC=COC(C=C)C1[CH]CC1 + hydrogen atom ([H]),420
C-H,C=CC=COC(C=C)[C]1CCC1 + hydrogen atom ([H]),419
C-H,C=CC=COC(C=C)C1C[CH]C1 + hydrogen atom ([H]),418
C-C,C=CC=CO[CH]C1CCC1 + vinyl radical ([CH]=C),405
C-H,C=CC=CO[C](C=C)C1CCC1 + hydrogen atom ([H]),346
C-C,C=C[CH]OC=CC=C + [CH]1CCC1,311
C-O,C=CC=C[O] + C=C[CH]C1CCC1,178

O=[N+]([O-])c1cnc(S)cn1

bond,radicals formed,enthalpy of homolysis (kJ/mol)
C-H,O=[N+]([O-])c1[c]nc(S)cn1 + hydrogen atom ([H]),461
C-H,O=[N+]([O-])c1cnc(S)[c]n1 + hydrogen atom ([H]),455
S-H,O=[N+]([O-])c1cnc([S])cn1 + hydrogen atom ([H]),367
C-S,O=[N+]([O-])c1cn[c]cn1 + sulfanyl radical ([SH]),361
C-N,O=[N+][O-] + Sc1cn[c]cn1,274